# Isomers (calculated, gas phase, 298.15 K)

## C19H30N4 (±1.4 kJ/mol)

isomer: ΔH relative to the lowest isomer listed (kJ/mol)
CN(c1ccncc1)[C@H]1CCN[C@H]2NCC[C@@H]3CCCCC[C@@]321: 0.0
CN(c1ccncc1)[C@H]1CCN[C@H]2NCC[C@H]3CCCCC[C@]321: 0.6
CN(c1ccncc1)[C@H]1CCN[C@@H]2NCC[C@H]3CCCCC[C@]321: 4.4
CN(c1ccncc1)[C@H]1CCN[C@H]2NCC[C@@H]3CCCCC[C@]321: 38.3

## C8H16 (±0.8 kJ/mol)

C/C=C/CC(C)(C)C: 0.0
C/C=C\CC(C)(C)C: 4.1

## C6H7NOS (±0.8 kJ/mol)

C=C(C#N)CO/C=C\S: 0.0
C=C(C#N)CO/C=C/S: 5.5

## C14H17NO (±3 kJ/mol)

C=C[C@H](O/C=C\c1ccc(N)cc1)C(=C)C: 0.0
C=CC/C=C/O[C@H](C=C)c1ccc(N)cc1: 24.9